## Calculated enthalpies of homolysis (isolated molecules, 298.15 K, machine-learned potential, ±0.02 eV)

### CC(C)N1CC1P(C)C

bond: radicals formed, enthalpy of homolysis (eV)
C-H: CC(C)N1[CH]C1P(C)C + hydrogen atom ([H]), 4.512
C-H: [CH2]C(C)N1CC1P(C)C + hydrogen atom ([H]), 4.464
C-H: CC(C)N1C[C]1P(C)C + hydrogen atom ([H]), 4.271
C-H: [CH2]P(C)C1CN1C(C)C + hydrogen atom ([H]), 4.260
C-H: C[C](C)N1CC1P(C)C + hydrogen atom ([H]), 4.085
C-C: methyl radical ([CH3]) + C[CH]N1CC1P(C)C, 3.771
C-N: isopropyl radical (C[CH]C) + CP(C)C1C[N]1, 3.478
C-P: CC(C)N1[CH]C1 + C[P]C, 3.428
C-P: C[P]C1CN1C(C)C + methyl radical ([CH3]), 3.215

### CCN1CC1

C-H: CCN1[CH]C1 + hydrogen atom ([H]), 4.532
C-H: [CH2]CN1CC1 + hydrogen atom ([H]), 4.430
C-H: C[CH]N1CC1 + hydrogen atom ([H]), 4.111
C-C: methyl radical ([CH3]) + [CH2]N1CC1, 3.736
C-N: ethyl radical ([CH2]C) + C1C[N]1, 3.426

### CCN1CC1C#N

C-C: CCN1[CH]C1 + [C]#N, 5.388
C-H: CCN1[CH]C1C#N + hydrogen atom ([H]), 4.521
C-H: [CH2]CN1CC1C#N + hydrogen atom ([H]), 4.449
C-H: CCN1C[C]1C#N + hydrogen atom ([H]), 4.291
C-H: C[CH]N1CC1C#N + hydrogen atom ([H]), 4.152
C-C: methyl radical ([CH3]) + [CH2]N1CC1C#N, 3.807
C-N: ethyl radical ([CH2]C) + N#CC1C[N]1, 3.551

### CN(C)N1CC1B(O)O

B-O: CN(C)N1CC1[B]O + hydroxyl radical ([OH]), 6.492
O-H: CN(C)N1CC1B([O])O + hydrogen atom ([H]), 5.044
C-B: CN(C)N1[CH]C1 + O[B]O, 4.970
C-H: CN(C)N1[CH]C1B(O)O + hydrogen atom ([H]), 4.640
C-H: CN(C)N1C[C]1B(O)O + hydrogen atom ([H]), 4.446
C-H: [CH2]N(C)N1CC1B(O)O + hydrogen atom ([H]), 4.213
C-N: methyl radical ([CH3]) + C[N]N1CC1B(O)O, 3.082
N-N: C[N]C + OB(O)C1C[N]1, 2.684